**Enthalpies of isomers (calculated, gas phase, 298.15 K)**

C10H17BN6O4 (±0.3 kcal/mol):

isomer,ΔH relative to the lowest isomer listed (kcal/mol)
CC(C)(C)N1CN[C@@H](C(=O)n2nnc(C=O)n2)[C@@H]1B(O)O,4.7
CC(C)(C)N1CN[C@@H](C(=O)n2nnc(C=O)n2)[C@H]1B(O)O,0.0

C10H14F3NO4 (±0.8 kcal/mol):

isomer,ΔH relative to the lowest isomer listed (kcal/mol)
COC(=O)NC(=O)[C@@H]1CCCC[C@H]1OC(F)(F)F,0.0
O=C(O)N1CCC[C@@H]2COCC[C@]21OC(F)(F)F,13.1

C9H9ClO3S (±0.6 kcal/mol):

isomer,ΔH relative to the lowest isomer listed (kcal/mol)
CS(=O)(=O)[C@@H]1O[C@H]1c1ccc(Cl)cc1,39.3
CS(=O)(=O)C(=O)Cc1ccc(Cl)cc1,18.1
O=C(OCS)OCc1ccc(Cl)cc1,0.0
CS(=O)(=O)c1cccc(C(=O)CCl)c1,14.6
CS(=O)(=O)CC(=O)c1ccc(Cl)cc1,11.0
CS(=O)(=O)CC(=O)c1cccc(Cl)c1,11.5

C9H9NO3 (±0.2 kcal/mol):

isomer,ΔH relative to the lowest isomer listed (kcal/mol)
C[C@@H]1O[C@H]1c1ccc([N+](=O)[O-])cc1,0.0
C[C@@H]1O[C@@H]1c1ccc([N+](=O)[O-])cc1,0.8

C6H9FO2S2 (±0.2 kcal/mol):

isomer,ΔH relative to the lowest isomer listed (kcal/mol)
C=C[C@@H](S/C=C/F)S(C)(=O)=O,0.7
C=C[C@@H](S/C=C\F)S(C)(=O)=O,0.0

C5H10N2O (±0.18 kcal/mol):

isomer,ΔH relative to the lowest isomer listed (kcal/mol)
CN(C)C/N=C/C=O,0.0
CN(C)C/N=C\C=O,5.4

C7H10O3 (±0.2 kcal/mol):

isomer,ΔH relative to the lowest isomer listed (kcal/mol)
O=C(/C=C\C1CC1)OCO,1.5
O=C(/C=C/C1CC1)OCO,0.0

C6H2N4 (±0.5 kcal/mol):

isomer,ΔH relative to the lowest isomer listed (kcal/mol)
N#Cc1ccc(C#N)nn1,22.5
N#Cc1cnc(C#N)cn1,3.9
N#Cc1cnc(C#N)nc1,0.0
N#Cc1ccnc(C#N)n1,1.5
N#Cc1cc(C#N)ncn1,0.8